Heats of reaction, computed (gas phase, 298.15 K, from a machine-learned potential, ±0.7 kcal/mol)

reaction	type	ΔH (kcal/mol)
C=CCCCCC(C)(C)C + water (O) ⇌ CC(C)(C)CCCCCCO	addition of water to the C=C bond	-8.1
C=CCCCCC(C)(C)C + bromine (BrBr) ⇌ CC(C)(C)CCCCC(Br)CBr	addition of bromine to the C=C bond	-29.6